Vibrations, computed (gas phase, harmonic)

**N#C[C@@H]1C[C@@H](Oc2ccccc2)[C@H](OCN2CCCOC2)CN1, C17H23N3O3**

Harmonic vibrations (cm^-1): 17, 31, 32, 52, 61, 64, 75, 126, 132, 140, 188, 214, 232, 264, 271, 279, 290, 339, 346, 355, 401, 418, 419, 438, 458, 473, 485, 513, 519, 549, 568, 590, 600, 623, 659, 698, 701, 764, 801, 822, 830, 834, 850, 863, 891, 899, 914, 940, 949, 972, 977, 995, 1008, 1013, 1015, 1044, 1048, 1057, 1075, 1092, 1098, 1106, 1115, 1120, 1126, 1148, 1153, 1167, 1169, 1186, 1198, 1213, 1226, 1237, 1258, 1262, 1276, 1280, 1288, 1321, 1328, 1330, 1337, 1343, 1348, 1353, 1360, 1363, 1373, 1392, 1397, 1414, 1415, 1423, 1435, 1456, 1474, 1488, 1490, 1492, 1504, 1505, 1512, 1515, 1524, 1532, 1636, 1649, 2275, 2876, 2916, 2980, 2982, 2984, 3030, 3046, 3052, 3059, 3069, 3088, 3097, 3099, 3105, 3118, 3123, 3126, 3182, 3189, 3201, 3210, 3235, 3543
Zero-point energy: 1030 kJ/mol
Entropy at 298.15 K (vibrations below 60 cm^-1 counted as 60): 618.2 J/(mol K)
Rotational constants (GHz): 0.333, 0.205, 0.147

**CC(C)[C@@H]1CN[C@@H]2N[C@@H](N)C[C@@H]2C1, C10H21N3**

Harmonic vibrations (cm^-1): 24, 72, 117, 124, 153, 221, 243, 256, 273, 293, 321, 360, 384, 386, 425, 447, 460, 521, 538, 613, 641, 750, 780, 818, 826, 846, 866, 886, 897, 930, 936, 960, 973, 990, 1011, 1042, 1050, 1075, 1097, 1121, 1132, 1144, 1174, 1179, 1190, 1198, 1204, 1207, 1242, 1274, 1290, 1305, 1326, 1329, 1338, 1350, 1354, 1365, 1375, 1386, 1390, 1406, 1408, 1422, 1434, 1455, 1472, 1489, 1494, 1495, 1501, 1511, 1517, 1522, 1660, 2950, 2953, 2981, 3006, 3024, 3026, 3030, 3041, 3049, 3056, 3076, 3096, 3096, 3101, 3103, 3116, 3125, 3483, 3499, 3539, 3592
Zero-point energy: 827 kJ/mol
Entropy at 298.15 K (vibrations below 60 cm^-1 counted as 60): 464.3 J/(mol K)
Rotational constants (GHz): 1.958, 0.413, 0.366